Isomers, computed (gas phase, 298.15 K)

C9H15NO2 (±0.02 eV)

isomer: enthalpy above the lowest of these (eV)
COC(=O)[C@@H]1CCN(C2CC2)C1: 0.000
C#C[C@@H](N)C(=O)OCC(C)(C)C: 0.400
C#CCOC(=O)[C@@H](N)C(C)(C)C: 0.458

C10H14N2OS (±0.01 eV)

OCC[C@@H]1c2cn[nH]c2[C@H]2SCC[C@@H]12: 0.000
OCC[C@@H]1c2cn[nH]c2[C@@H]2SCC[C@H]12: 0.070
OCC[C@@H]1c2cn[nH]c2[C@@H]2SCC[C@@H]12: 0.500
OCC[C@@H]1c2cn[nH]c2[C@H]2SCC[C@H]12: 0.508

C10H18O3S (±0.01 eV)

CS(=O)(=O)[C@@]12CCCCO[C@@H]1CCC2: 0.000
CS(=O)(=O)[C@@]12CCCCO[C@H]1CCC2: 0.213

C13H18N4O (±0.012 eV)

O=C(N[C@@H]1NCC[C@@H]2CCC[C@@H]21)c1ccnnc1: 0.000
O=C(N[C@@H]1NCC[C@@H]2CCC[C@H]21)c1ccnnc1: 0.008
O=C(N[C@@H]1NCC[C@H]2CCC[C@@H]21)c1ccnnc1: 0.055
O=C(N[C@@H]1NCC[C@H]2CCC[C@H]21)c1ccnnc1: 0.079

C9H10ClFN2O (±0.01 eV)

CN/C(C)=C/c1cnc(Cl)c(O)c1F: 0.000
CN/C(C)=C\c1cnc(Cl)c(O)c1F: 0.054

C8H16O3Si (±0.01 eV)

CC(=O)O/C=C\[C@@H](O)[Si](C)(C)C: 0.000
CC(=O)O/C=C/[C@@H](O)[Si](C)(C)C: 0.023